Computed conformers (gas phase, atoms numbered as in the SMILES, hydrogens last, ±0.1 kcal/mol)

**C#C/C=C/N(C)CS(C)(=O)=O**

conformer	shape	ΔE (kcal/mol)
1	C3-C4-N5-C6 1°; C4-N5-C7-S8 -87°; N5-C7-S8-C9 61°	0.00
2	C3-C4-N5-C6 173°; C4-N5-C7-S8 96°; N5-C7-S8-C9 -65°	1.54
3	C3-C4-N5-C6 -2°; C4-N5-C7-S8 73°; N5-C7-S8-C9 53°	2.44
4	C3-C4-N5-C6 6°; C4-N5-C7-S8 -82°; N5-C7-S8-C9 178°	2.63
5	C3-C4-N5-C6 -168°; C4-N5-C7-S8 97°; N5-C7-S8-C9 53°	3.96

**C#C/C=C\N(C)CS(C)(=O)=O**

conformer	shape	ΔE (kcal/mol)
1	C3-C4-N5-C6 172°; C4-N5-C7-S8 -106°; N5-C7-S8-C9 61°	0.00
2	C3-C4-N5-C6 -177°; C4-N5-C7-S8 -96°; N5-C7-S8-C9 63°	0.09
3	C3-C4-N5-C6 -5°; C4-N5-C7-S8 -92°; N5-C7-S8-C9 59°	1.49
4	C3-C4-N5-C6 3°; C4-N5-C7-S8 73°; N5-C7-S8-C9 53°	2.99

**C[Si](C)(COCC(F)(F)F)[C@H]1CCS[C@@H](C(N)=O)C1**

conformer	shape	ΔE (kcal/mol)
1	C1-Si2-C4-O5 71°; Si2-C4-O5-C6 176°; C4-O5-C6-C7 -177°; O5-C6-C7-F8 -180°; C1-Si2-C11-C12 63°; Si2 on C11 equatorial; C16 on C15 equatorial	0.00
2	C1-Si2-C4-O5 -63°; Si2-C4-O5-C6 179°; C4-O5-C6-C7 -178°; O5-C6-C7-F8 61°; C1-Si2-C11-C12 170°; Si2 on C11 equatorial; C16 on C15 equatorial	1.04
3	C1-Si2-C4-O5 -61°; Si2-C4-O5-C6 -180°; C4-O5-C6-C7 90°; O5-C6-C7-F8 58°; C1-Si2-C11-C12 -58°; Si2 on C11 equatorial; C16 on C15 equatorial	1.42
4	C1-Si2-C4-O5 -169°; Si2-C4-O5-C6 -178°; C4-O5-C6-C7 -90°; O5-C6-C7-F8 -58°; C1-Si2-C11-C12 63°; Si2 on C11 equatorial; C16 on C15 equatorial	1.42
5	C1-Si2-C4-O5 67°; Si2-C4-O5-C6 179°; C4-O5-C6-C7 -179°; O5-C6-C7-F8 -61°; C1-Si2-C11-C12 72°	2.92

**C[Si](C)(CCS[C@H]1CCc2[nH]nnc21)c1ccncc1**

conformer	shape	ΔE (kcal/mol)
1	C1-Si2-C4-C5 174°; Si2-C4-C5-S6 169°; C4-C5-S6-C7 -100°; C5-S6-C7-C8 -69°; C1-Si2-C15-C16 -160°	0.00
2	C1-Si2-C4-C5 -171°; Si2-C4-C5-S6 -173°; C4-C5-S6-C7 82°; C5-S6-C7-C8 -78°; C1-Si2-C15-C16 148°	0.06
3	C1-Si2-C4-C5 -58°; Si2-C4-C5-S6 -164°; C4-C5-S6-C7 97°; C5-S6-C7-C8 -73°; C1-Si2-C15-C16 -162°	1.20
4	C1-Si2-C4-C5 -59°; Si2-C4-C5-S6 -179°; C4-C5-S6-C7 -58°; C5-S6-C7-C8 -161°; C1-Si2-C15-C16 168°	1.23
5	C1-Si2-C4-C5 -61°; Si2-C4-C5-S6 -179°; C4-C5-S6-C7 -59°; C5-S6-C7-C8 -162°; C1-Si2-C15-C16 -99°	2.10

**OCO/C=C/c1ccccc1**

conformer	shape	ΔE (kcal/mol)
1	H12-O1-C2-O3 65°; O1-C2-O3-C4 73°; C2-O3-C4-C5 -11°; C4-C5-C6-C7 -26°	0.00
2	H12-O1-C2-O3 63°; O1-C2-O3-C4 67°; C2-O3-C4-C5 176°; C4-C5-C6-C7 163°	0.30
3	H12-O1-C2-O3 -67°; O1-C2-O3-C4 76°; C2-O3-C4-C5 3°; C4-C5-C6-C7 -21°	1.23
4	H12-O1-C2-O3 64°; O1-C2-O3-C4 177°; C2-O3-C4-C5 -1°; C4-C5-C6-C7 -157°	1.56
5	H12-O1-C2-O3 -71°; O1-C2-O3-C4 78°; C2-O3-C4-C5 -153°; C4-C5-C6-C7 -157°	1.81

**O=C(CCCO)CS(=O)(=O)c1ncc(CCO)o1**

conformer	shape	ΔE (kcal/mol)
1	O1-C2-C3-C4 -103°; C2-C3-C4-C5 -178°; C3-C4-C5-O6 -180°; C4-C5-O6-H25 180°; O1-C2-C7-S8 -94°; hydrogen bond O17-H···O1 2.00 Å	0.00
2	O1-C2-C3-C4 1°; C2-C3-C4-C5 70°; C3-C4-C5-O6 -87°; C4-C5-O6-H25 35°; O1-C2-C7-S8 -101°; hydrogen bond O6-H···O1 1.92 Å	0.06
3	O1-C2-C3-C4 -127°; C2-C3-C4-C5 56°; C3-C4-C5-O6 -68°; C4-C5-O6-H25 166°; O1-C2-C7-S8 -81°	1.16
4	O1-C2-C3-C4 -128°; C2-C3-C4-C5 62°; C3-C4-C5-O6 -67°; C4-C5-O6-H25 164°; O1-C2-C7-S8 -121°	1.69
5	O1-C2-C3-C4 -128°; C2-C3-C4-C5 62°; C3-C4-C5-O6 -68°; C4-C5-O6-H25 166°; O1-C2-C7-S8 -122°	1.80